Bond dissociation enthalpies, calculated (gas phase, 298.15 K, machine-learned potential, ±2 kJ/mol)

CC#CCC(=O)NCOC(C)=O

| bond | radicals formed | bond dissociation enthalpy (kJ/mol) |
| --- | --- | --- |
| C-C | methyl radical ([CH3]) + [C]#CCC(=O)NCOC(C)=O | 530.3 |
| C-C | [C]#CC + [CH2]C(=O)NCOC(C)=O | 509.0 |
| C-C | [CH2]C#CC + CC(=O)OCN[C]=O | 326.5 |
| C-N | CC#CC[C]=O + CC(=O)OC[NH] | 425.1 |
| C-N | CC#CCC([NH])=O + [CH2]OC(C)=O | 426.4 |
| C-O | [CH2]NC(=O)CC#CC + CC([O])=O | 359.4 |
| C-O | CC#CCC(=O)NC[O] + acetyl radical (C[C]=O) | 422.5 |
| C-C | CC#CCC(=O)NCO[C]=O + methyl radical ([CH3]) | 397.6 |
| C-H | [CH2]C#CCC(=O)NCOC(C)=O + hydrogen atom ([H]) | 382.9 |
| C-H | CC#C[CH]C(=O)NCOC(C)=O + hydrogen atom ([H]) | 357.5 |
| N-H | CC#CCC(=O)[N]COC(C)=O + hydrogen atom ([H]) | 468.7 |
| C-H | CC#CCC(=O)N[CH]OC(C)=O + hydrogen atom ([H]) | 409.7 |
| C-H | [CH2]C(=O)OCNC(=O)CC#CC + hydrogen atom ([H]) | 412.1 |

N#CCC(=O)Nc1cccc(O)c1

| bond | radicals formed | bond dissociation enthalpy (kJ/mol) |
| --- | --- | --- |
| C-C | [C]#N + [CH2]C(=O)Nc1cccc(O)c1 | 483.2 |
| C-C | [CH2]C#N + O=[C]Nc1cccc(O)c1 | 333.7 |
| C-N | N#CC[C]=O + [NH]c1cccc(O)c1 | 366.8 |
| C-N | N#CCC([NH])=O + Oc1c[c]ccc1 | 476.6 |
| C-O | N#CCC(=O)Nc1c[c]ccc1 + hydroxyl radical ([OH]) | 469.6 |
| C-H | N#C[CH]C(=O)Nc1cccc(O)c1 + hydrogen atom ([H]) | 381.2 |
| N-H | N#CCC(=O)[N]c1cccc(O)c1 + hydrogen atom ([H]) | 410.3 |
| C-H | N#CCC(=O)Nc1[c]ccc(O)c1 + hydrogen atom ([H]) | 479.5 |
| C-H | N#CCC(=O)Nc1c[c]cc(O)c1 + hydrogen atom ([H]) | 473.4 |
| C-H | N#CCC(=O)Nc1cc[c]c(O)c1 + hydrogen atom ([H]) | 480.3 |
| O-H | N#CCC(=O)Nc1cccc([O])c1 + hydrogen atom ([H]) | 373.2 |
| C-H | N#CCC(=O)Nc1[c]c(O)ccc1 + hydrogen atom ([H]) | 476.1 |

CCC(O)(Cc1cccs1)OC

| bond | radicals formed | bond dissociation enthalpy (kJ/mol) |
| --- | --- | --- |
| C-C | methyl radical ([CH3]) + [CH2]C(O)(Cc1cccs1)OC | 377.1 |
| C-C | ethyl radical ([CH2]C) + CO[C](O)Cc1cccs1 | 369.5 |
| C-O | CC[C](Cc1cccs1)OC + hydroxyl radical ([OH]) | 421.6 |
| C-C | CC[C](O)OC + [CH2]c1cccs1 | 309.5 |
| C-C | [CH2]C(O)(CC)OC + [c]1cccs1 | 459.4 |
| C-O | CC[C](O)Cc1cccs1 + methoxy radical (C[O]) | 374.4 |
| C-O | CCC([O])(O)Cc1cccs1 + methyl radical ([CH3]) | 347.5 |
| C-H | [CH2]CC(O)(Cc1cccs1)OC + hydrogen atom ([H]) | 421.7 |
| C-H | C[CH]C(O)(Cc1cccs1)OC + hydrogen atom ([H]) | 414.1 |
| O-H | CCC([O])(Cc1cccs1)OC + hydrogen atom ([H]) | 444.2 |
| C-H | CCC(O)([CH]c1cccs1)OC + hydrogen atom ([H]) | 363.3 |
| C-H | CCC(O)(Cc1[c]ccs1)OC + hydrogen atom ([H]) | 479.6 |
| C-H | CCC(O)(Cc1c[c]cs1)OC + hydrogen atom ([H]) | 483.1 |
| C-H | CCC(O)(Cc1cc[c]s1)OC + hydrogen atom ([H]) | 490.8 |
| C-H | [CH2]OC(O)(CC)Cc1cccs1 + hydrogen atom ([H]) | 401.3 |

C=CC(C)CCCO

| bond | radicals formed | bond dissociation enthalpy (kJ/mol) |
| --- | --- | --- |
| C-C | vinyl radical ([CH]=C) + C[CH]CCCO | 414.3 |
| C-C | C=C[CH]CCCO + methyl radical ([CH3]) | 309.2 |
| C-C | C=C[CH]C + [CH2]CCO | 307.6 |
| C-C | [CH2]C(C)C=C + [CH2]CO | 375.0 |
| C-C | [CH2]CC(C)C=C + [CH2]O | 359.9 |
| C-O | [CH2]CCC(C)C=C + hydroxyl radical ([OH]) | 392.6 |
| C-H | [CH]=CC(C)CCCO + hydrogen atom ([H]) | 465.5 |
| C-H | C=[C]C(C)CCCO + hydrogen atom ([H]) | 450.8 |
| C-H | C=C[C](C)CCCO + hydrogen atom ([H]) | 348.3 |
| C-H | [CH2]C(C=C)CCCO + hydrogen atom ([H]) | 426.5 |
| C-H | C=CC(C)[CH]CCO + hydrogen atom ([H]) | 414.6 |
| C-H | C=CC(C)C[CH]CO + hydrogen atom ([H]) | 414.3 |
| C-H | C=CC(C)CC[CH]O + hydrogen atom ([H]) | 395.8 |
| O-H | C=CC(C)CCC[O] + hydrogen atom ([H]) | 436.3 |

CC(C)(C)c1cc(S)ccn1

| bond | radicals formed | bond dissociation enthalpy (kJ/mol) |
| --- | --- | --- |
| C-C | methyl radical ([CH3]) + C[C](C)c1cc(S)ccn1 | 318.9 |
| C-C | tert-butyl radical (C[C](C)C) + Sc1c[c]ncc1 | 402.5 |
| C-S | CC(C)(C)c1c[c]ccn1 + sulfanyl radical ([SH]) | 366.8 |
| C-H | [CH2]C(C)(C)c1cc(S)ccn1 + hydrogen atom ([H]) | 428.4 |
| C-H | CC(C)(C)c1[c]c(S)ccn1 + hydrogen atom ([H]) | 467.8 |
| S-H | CC(C)(C)c1cc([S])ccn1 + hydrogen atom ([H]) | 350.2 |
| C-H | CC(C)(C)c1cc(S)[c]cn1 + hydrogen atom ([H]) | 476.0 |
| C-H | CC(C)(C)c1cc(S)c[c]n1 + hydrogen atom ([H]) | 445.4 |

CSc1cc(Cc2ccccc2)[nH]n1

| bond | radicals formed | bond dissociation enthalpy (kJ/mol) |
| --- | --- | --- |
| C-S | methyl radical ([CH3]) + [S]c1cc(Cc2ccccc2)[nH]n1 | 284.4 |
| C-S | C[S] + [c]1cc(Cc2ccccc2)[nH]n1 | 382.2 |
| C-C | CSc1c[c][nH]n1 + benzyl radical ([CH2]c1ccccc1) | 413.7 |
| C-C | [CH2]c1cc(SC)n[nH]1 + phenyl radical ([c]1ccccc1) | 381.4 |
| C-H | [CH2]Sc1cc(Cc2ccccc2)[nH]n1 + hydrogen atom ([H]) | 396.3 |
| C-H | CSc1[c]c(Cc2ccccc2)[nH]n1 + hydrogen atom ([H]) | 506.3 |
| C-H | CSc1cc([CH]c2ccccc2)[nH]n1 + hydrogen atom ([H]) | 344.2 |
| C-H | CSc1cc(Cc2[c]cccc2)[nH]n1 + hydrogen atom ([H]) | 471.7 |
| C-H | CSc1cc(Cc2c[c]ccc2)[nH]n1 + hydrogen atom ([H]) | 471.7 |
| C-H | CSc1cc(Cc2cc[c]cc2)[nH]n1 + hydrogen atom ([H]) | 473.0 |
| N-H | CSC1=N[N]C(Cc2ccccc2)=C1 + hydrogen atom ([H]) | 402.3 |

CNC1COC(Oc2cnon2)C1C(C)=O

| bond | radicals formed | bond dissociation enthalpy (kJ/mol) |
| --- | --- | --- |
| C-N | methyl radical ([CH3]) + CC(=O)C1C([NH])COC1Oc1cnon1 | 345.8 |
| C-N | C[NH] + CC(=O)C1[CH]COC1Oc1cnon1 | 347.3 |
| C-O | CNC1CO[CH]C1C(C)=O + [O]c1cnon1 | 309.6 |
| C-O | CNC1COC([O])C1C(C)=O + [c]1cnon1 | 447.6 |
| C-C | CNC1[CH]C(Oc2cnon2)OC1 + acetyl radical (C[C]=O) | 347.2 |
| C-C | CNC1COC(Oc2cnon2)C1[C]=O + methyl radical ([CH3]) | 365.0 |
| C-H | [CH2]NC1COC(Oc2cnon2)C1C(C)=O + hydrogen atom ([H]) | 385.6 |
| N-H | C[N]C1COC(Oc2cnon2)C1C(C)=O + hydrogen atom ([H]) | 398.9 |
| C-H | CN[C]1COC(Oc2cnon2)C1C(C)=O + hydrogen atom ([H]) | 389.0 |
| C-H | CNC1[CH]OC(Oc2cnon2)C1C(C)=O + hydrogen atom ([H]) | 405.1 |
| C-H | CNC1CO[C](Oc2cnon2)C1C(C)=O + hydrogen atom ([H]) | 412.1 |
| C-H | CNC1COC(Oc2[c]non2)C1C(C)=O + hydrogen atom ([H]) | 502.8 |
| C-H | CNC1COC(Oc2cnon2)[C]1C(C)=O + hydrogen atom ([H]) | 387.9 |
| C-H | [CH2]C(=O)C1C(NC)COC1Oc1cnon1 + hydrogen atom ([H]) | 401.4 |

C=CCCOC(=N)Cc1ccc(C(F)(F)F)cc1

| bond | radicals formed | bond dissociation enthalpy (kJ/mol) |
| --- | --- | --- |
| C-C | vinyl radical ([CH]=C) + [CH2]COC(=N)Cc1ccc(C(F)(F)F)cc1 | 422.5 |
| C-C | allyl radical ([CH2]C=C) + [CH2]OC(=N)Cc1ccc(C(F)(F)F)cc1 | 313.3 |
| C-O | [CH2]CC=C + N=C([O])Cc1ccc(C(F)(F)F)cc1 | 341.5 |
| C-O | C=CCC[O] + N=[C]Cc1ccc(C(F)(F)F)cc1 | 416.3 |
| C-C | C=CCCO[C]=N + [CH2]c1ccc(C(F)(F)F)cc1 | 344.8 |
| C-C | [CH2]C(=N)OCCC=C + FC(F)(F)c1cc[c]cc1 | 408.7 |
| C-C | C=CCCOC(=N)Cc1cc[c]cc1 + F[C](F)F | 462.3 |
| C-F | C=CCCOC(=N)Cc1ccc([C](F)F)cc1 + fluorine atom ([F]) | 498.4 |
| C-H | [CH]=CCCOC(=N)Cc1ccc(C(F)(F)F)cc1 + hydrogen atom ([H]) | 464.9 |
| C-H | C=[C]CCOC(=N)Cc1ccc(C(F)(F)F)cc1 + hydrogen atom ([H]) | 453.1 |
| C-H | C=C[CH]COC(=N)Cc1ccc(C(F)(F)F)cc1 + hydrogen atom ([H]) | 361.4 |
| C-H | C=CC[CH]OC(=N)Cc1ccc(C(F)(F)F)cc1 + hydrogen atom ([H]) | 411.3 |
| N-H | C=CCCOC(=[N])Cc1ccc(C(F)(F)F)cc1 + hydrogen atom ([H]) | 411.8 |
| C-H | C=CCCOC(=N)[CH]c1ccc(C(F)(F)F)cc1 + hydrogen atom ([H]) | 366.5 |
| C-H | C=CCCOC(=N)Cc1[c]cc(C(F)(F)F)cc1 + hydrogen atom ([H]) | 474.9 |
| C-H | C=CCCOC(=N)Cc1c[c]c(C(F)(F)F)cc1 + hydrogen atom ([H]) | 478.0 |